# Calculated bond dissociation enthalpies of Nc1ccc(NC(=S)N[N+](=O)[O-])cc1 (gas phase, 298.15 K, ±0.6 kcal/mol)

bond: radicals formed; bond dissociation enthalpy (kcal/mol)
- N-N: [NH]C(=S)Nc1ccc(N)cc1 + O=[N+][O-]; 37.5
- C-N: [NH]c1ccc(N)cc1 + O=[N+]([O-])N[C]=S; 77.7
- C-N: Nc1ccc(N[C]=S)cc1 + [NH][N+](=O)[O-]; 87.0
- N-H: Nc1ccc(NC(=S)[N][N+](=O)[O-])cc1 + [H] (hydrogen atom); 88.3
- N-H: Nc1ccc([N]C(=S)N[N+](=O)[O-])cc1 + [H] (hydrogen atom); 89.4
- N-H: [NH]c1ccc(NC(=S)N[N+](=O)[O-])cc1 + [H] (hydrogen atom); 90.5
- C-N: Nc1cc[c]cc1 + [NH]C(=S)N[N+](=O)[O-]; 96.2
- C-N: [NH2] (amino radical) + O=[N+]([O-])NC(=S)Nc1cc[c]cc1; 105.0
- C-H: Nc1c[c]c(NC(=S)N[N+](=O)[O-])cc1 + [H] (hydrogen atom); 109.2
- C-H: Nc1[c]cc(NC(=S)N[N+](=O)[O-])cc1 + [H] (hydrogen atom); 113.8